Computed proton affinities (isolated molecules, 298.15 K, machine-learned potential, ±2 kJ/mol):

**CC(=O)c1cc(C2CC2)c(CN)o1**

ion formed: atom | proton affinity (kJ/mol)
- CC(=O)c1cc(C2CC2)c(C[NH3+])o1: N | 914.0
- CC(=[OH+])c1cc(C2CC2)c(CN)o1: O | 907.0

**CC(=O)c1cc(F)oc1Cl**

- CC(=[OH+])c1cc(F)oc1Cl: O | 838.9

**CC(=O)c1cc(O)c(C(C)=O)o1**

- CC(=O)c1cc(O)c(C(C)=[OH+])o1: O | 859.4

**CC(=O)c1cc(O)oc1S**

- CC(=O)c1cc([OH2+])oc1S: O | 686.5